Computed reaction thermochemistry (isolated molecules, 298.15 K, from a machine-learned potential, ±0.8 kcal/mol)

reaction	type	heat of reaction (kcal/mol)	ΔG (kcal/mol)	log10 K
CCc1cccc(CCC(N)=O)c1[N+](=O)[O-] + water, O = CCc1cccc(CCC(N)=O)c1 + nitric acid, O[N+](=O)[O-]	reverse of the nitration of the aromatic ring with nitric acid	28.7	26.6	-19.5
acetamide, CC(N)=O + CCc1cccc(CC)c1 = CCc1cccc(CCC(N)=O)c1 + methane, C	reverse of the exchange of groups with methane	-4.0	-0.1	0.1
CCc1ccc(Cl)c(CCC2CC2)c1 + hydrogen chloride, Cl = CCc1cccc(CCC2CC2)c1 + chlorine, ClCl	reverse of the chlorination of the aromatic ring	30.3	29.5	-21.6
CCCCCc1cccc(CC)c1 = CCc1cccc(CCC2CC2)c1 + hydrogen, [H][H]	reverse of the opening of the three-membered ring with hydrogen	35.8	28.2	-20.6
CCc1cc(CCCN)ccc1Cl + hydrogen chloride, Cl = CCc1cccc(CCCN)c1 + chlorine, ClCl	reverse of the chlorination of the aromatic ring	29.4	28.7	-21.1
CCc1ccc([N+](=O)[O-])c(CCCN)c1 + water, O = CCc1cccc(CCCN)c1 + nitric acid, O[N+](=O)[O-]	reverse of the nitration of the aromatic ring with nitric acid	28.5	27.1	-19.8
CCc1ccc([N+](=O)[O-])c(CCCc2ccccc2)c1 + water, O = CCc1cccc(CCCc2ccccc2)c1 + nitric acid, O[N+](=O)[O-]	reverse of the nitration of the aromatic ring with nitric acid	29.1	27.3	-20.0
CC(Cl)c1cccc(CCCc2ccccc2)c1 + hydrogen chloride, Cl = CCc1cccc(CCCc2ccccc2)c1 + chlorine, ClCl	reverse of the chlorination of a saturated carbon	31.0	29.9	-21.9
chloroethane, CCCl + CCc1cccc(C)c1 = CCc1cccc(CCCl)c1 + methane, C	reverse of the exchange of groups with methane	-2.9	-0.4	0.3
CCc1ccc([N+](=O)[O-])c(CCCl)c1 + water, O = CCc1cccc(CCCl)c1 + nitric acid, O[N+](=O)[O-]	reverse of the nitration of the aromatic ring with nitric acid	29.0	26.8	-19.6
CCc1cccc(CC(F)Cl)c1 + hydrogen chloride, Cl = CCc1cccc(CCF)c1 + chlorine, ClCl	reverse of the chlorination of a saturated carbon	31.4	30.4	-22.3
FCCc1cccc(CCCl)c1 + hydrogen chloride, Cl = CCc1cccc(CCF)c1 + chlorine, ClCl	reverse of the chlorination of a saturated carbon	28.7	28.2	-20.7